**Electron affinities of radicals, calculated (isolated molecules, 298.15 K, ±2 kJ/mol)**

radical	anion	electron affinity (kJ/mol)
CCc1cc(C[NH])on1	CCc1cc(C[NH-])on1	124
[CH2]C(=O)Oc1cc(CC)no1	[CH2-]C(=O)Oc1cc(CC)no1	249
[CH2]S(=O)(=O)c1cc(CC)on1	[CH2-]S(=O)(=O)c1cc(CC)on1	248
CCc1cc([S])no1	CCc1cc([S-])no1	259